Vibrations (calculated, gas phase, harmonic):

**N/C=C/C=C/C(F)F, C5H7F2N**

Frequencies (harmonic, cm-1): 55, 110, 118, 166, 292, 306, 322, 396, 481, 524, 532, 561, 634, 814, 864, 946, 1003, 1046, 1069, 1089, 1167, 1204, 1214, 1285, 1323, 1338, 1365, 1368, 1440, 1654, 1700, 1723, 3096, 3133, 3157, 3175, 3182, 3584, 3696
Zero-point energy: 3.170 eV
Entropy at 298.15 K (vibrations below 60 cm^-1 counted as 60): 383.4 J/(mol K)
Rotational constants (GHz): 7.868, 0.630, 0.610

**N/C=C\C=C/C(F)F, C5H7F2N**

Frequencies (harmonic, cm-1): 26, 37, 142, 210, 225, 299, 421, 443, 500, 531, 596, 600, 710, 755, 784, 958, 976, 994, 1077, 1080, 1117, 1151, 1219, 1272, 1320, 1369, 1372, 1426, 1501, 1653, 1680, 1712, 3129, 3150, 3192, 3195, 3217, 3597, 3704
Zero-point energy: 3.183 eV
Entropy at 298.15 K (vibrations below 60 cm^-1 counted as 60): 383.4 J/(mol K)
Rotational constants (GHz): 5.815, 0.765, 0.757